# Enthalpies of isomers (calculated, gas phase, 298.15 K)

## C14H17F2N5O3 (±4 kJ/mol)

isomer: enthalpy above the lowest of these (kJ/mol)
- CO[C@@H](c1cc(NO)c(NN)c(NC(F)F)c1)c1ccncc1O: 223
- CC(C)(CN)[C@@](C(N)=O)(C(=O)c1ccco1)c1nncn1C(F)F: 34
- O=C[C@@H]1NC[C@]2(C(=O)Oc3cccc(C(F)F)n3)CNCN[C@H]2N1: 0

## C17H22F3NO (±4 kJ/mol)

- CC[C@@H]1C[C@H]1/N=C/c1cccc(C(C)(C)C)c1OC(F)(F)F: 86
- CC(C)[C@@]12CCC[C@@H]1[C@@H]2N(C)c1cccc(OC(F)(F)F)c1: 52
- FC(F)(F)[C@@H](Nc1ccccc1)[C@@H]1CCC[C@@H]2COC[C@@H]2C1: 2
- FC(F)(F)c1ccc(OC2C[C@@H]3CCCCCC[C@H]3C2)cn1: 0

## C5H12BO2P (±0.8 kJ/mol)

- CP(C)[C@@H]1C[C@H]1B(O)O: 4
- CP(C)[C@@H]1C[C@@H]1B(O)O: 0

## C14H20BClNO4P (±1.3 kJ/mol)

- CP(C)[C@@]1(C(=O)OCB(O)O)CCc2c(N)cccc2[C@@H]1Cl: 14
- CP(C)[C@@]1(C(=O)OCB(O)O)CCc2c(N)cccc2[C@H]1Cl: 0